Computed positions (Å), relaxed molecules. Atoms in the order of the SMILES, hydrogens last

COC(=O)C1CCCC1:

atom x y z
C1 1.27 -2.14 -2.41
O2 1.41 -1.19 -1.35
C3 0.34 -1.10 -0.54
O4 -0.65 -1.79 -0.67
C5 0.52 -0.01 0.48
C6 -0.45 -0.15 1.67
C7 -1.51 0.92 1.45
C8 -0.70 2.07 0.84
C9 0.20 1.36 -0.17
H10 0.43 -1.88 -3.05
H11 2.20 -2.09 -2.97
H12 1.12 -3.14 -2.00
H13 1.56 -0.04 0.80
H14 0.09 0.06 2.60
H15 -0.86 -1.15 1.74
H16 -2.04 1.20 2.36
H17 -2.25 0.57 0.72
H18 -0.10 2.54 1.62
H19 -1.32 2.84 0.39
H20 1.10 1.92 -0.41
H21 -0.36 1.21 -1.10

COc1ccc(N2C[C@@H]2C#N)cc1:

atom x y z
C1 -2.94 2.10 -1.76
O2 -1.71 1.59 -2.23
C3 -0.87 1.07 -1.29
C4 0.34 0.57 -1.77
C5 1.26 0.00 -0.90
C6 0.98 -0.07 0.46
N7 1.96 -0.57 1.37
C8 2.62 -1.82 1.05
C9 1.64 -1.76 2.17
C10 0.37 -2.42 2.00
N11 -0.66 -2.94 1.89
C12 -0.22 0.44 0.94
C13 -1.15 1.00 0.07
H14 -3.53 1.32 -1.27
H15 -3.47 2.45 -2.64
H16 -2.79 2.93 -1.07
H17 0.54 0.63 -2.83
H18 2.19 -0.38 -1.28
H19 2.29 -2.34 0.16
H20 3.67 -1.86 1.27
H21 1.99 -1.72 3.19
H22 -0.43 0.40 2.00
H23 -2.08 1.38 0.47

COC=S:

atom x y z
C1 -0.25 -0.90 0.48
O2 -0.25 0.53 0.59
C3 0.24 1.21 -0.44
S4 0.84 0.63 -1.82
H5 -0.68 -1.25 1.41
H6 0.77 -1.27 0.35
H7 -0.85 -1.21 -0.37
H8 0.18 2.27 -0.22

C=C(C)CSCOC:

atom x y z
C1 1.13 -1.00 -1.65
C2 0.33 -1.52 -0.72
C3 0.63 -2.82 -0.03
C4 -0.92 -0.81 -0.30
S5 -0.77 -0.06 1.36
C6 0.42 1.23 0.95
O7 -0.05 2.19 0.04
C8 -1.03 3.05 0.60
H9 0.88 -0.06 -2.13
H10 2.04 -1.49 -1.96
H11 0.66 -2.68 1.05
H12 1.59 -3.23 -0.35
H13 -0.15 -3.55 -0.24
H14 -1.76 -1.50 -0.22
H15 -1.18 -0.02 -1.00
H16 1.29 0.77 0.48
H17 0.70 1.68 1.90
H18 -0.62 3.59 1.46
H19 -1.30 3.75 -0.18
H20 -1.90 2.49 0.92

c1ccc(OCCCC2CC2)cc1:

atom x y z
C1 2.57 2.36 -2.35
C2 2.80 2.11 -1.01
C3 1.78 1.66 -0.17
C4 0.51 1.46 -0.70
O5 -0.56 1.02 0.02
C6 -0.34 0.70 1.38
C7 -1.63 0.13 1.93
C8 -2.10 -1.13 1.19
C9 -1.11 -2.26 1.24
C10 -1.20 -3.35 0.21
C11 -0.06 -2.37 0.17
C12 0.27 1.71 -2.05
C13 1.29 2.16 -2.87
H14 3.37 2.71 -2.99
H15 3.79 2.26 -0.60
H16 1.99 1.47 0.87
H17 -0.06 1.60 1.93
H18 0.47 -0.03 1.46
H19 -2.41 0.89 1.87
H20 -1.47 -0.10 2.98
H21 -3.05 -1.45 1.63
H22 -2.30 -0.88 0.15
H23 -0.81 -2.57 2.24
H24 -1.96 -3.26 -0.54
H25 -0.98 -4.37 0.52
H26 0.92 -2.73 0.45
H27 -0.07 -1.62 -0.61
H28 -0.73 1.55 -2.44
H29 1.09 2.35 -3.92

COC/C=C/[C@@H]1C[C@@H]1CCl:

atom x y z
C1 0.22 -1.12 2.66
O2 0.47 0.25 2.91
C3 1.34 0.82 1.94
C4 0.67 1.04 0.62
C5 1.03 0.42 -0.50
C6 0.40 0.58 -1.83
C7 -0.91 1.28 -2.03
C8 -0.84 -0.21 -2.20
C9 -1.51 -1.07 -1.18
Cl10 -0.68 -2.66 -1.02
H11 1.15 -1.70 2.70
H12 -0.45 -1.46 3.44
H13 -0.24 -1.28 1.68
H14 1.67 1.76 2.37
H15 2.22 0.18 1.81
H16 -0.15 1.75 0.62
H17 1.85 -0.29 -0.46
H18 1.11 0.67 -2.64
H19 -1.04 1.89 -2.91
H20 -1.42 1.64 -1.15
H21 -0.87 -0.60 -3.21
H22 -2.54 -1.29 -1.44
H23 -1.48 -0.61 -0.19

CC#C[C@@H](C=O)/C=C/C:

atom x y z
C1 -0.59 -0.50 3.41
C2 0.05 -0.14 2.15
C3 0.57 0.18 1.11
C4 1.24 0.50 -0.15
C5 2.48 -0.38 -0.29
O6 2.84 -0.87 -1.33
C7 0.37 0.44 -1.37
C8 -0.95 0.23 -1.36
C9 -1.79 0.18 -2.58
H10 -0.05 -1.30 3.91
H11 -1.61 -0.85 3.23
H12 -0.64 0.35 4.08
H13 1.65 1.52 -0.05
H14 3.05 -0.53 0.64
H15 0.89 0.58 -2.31
H16 -1.44 0.09 -0.40
H17 -2.57 0.95 -2.56
H18 -2.30 -0.78 -2.66
H19 -1.20 0.32 -3.48

[N-]=[N+]=NCCCl:

atom x y z
N1 -1.89 0.04 2.26
N2 -1.33 -0.41 1.39
N3 -0.75 -1.04 0.50
C4 -0.30 -0.23 -0.64
C5 1.12 0.26 -0.47
Cl6 1.23 1.44 0.87
H7 -0.34 -0.88 -1.51
H8 -0.97 0.62 -0.81
H9 1.46 0.76 -1.36
H10 1.78 -0.56 -0.22